## Enthalpies of isomers of C7H9NO5 (computed, isolated molecules, 298.15 K, ±0.2 kcal/mol)

isomer,ΔH relative to the lowest isomer listed (kcal/mol)
COC(=O)CC(=O)/C=C(\O)C(N)=O,0.0
COC(=O)CC(=O)/C=C(/O)C(N)=O,3.2